**Conformers of C#Cc1cc(C(=O)O)[nH]n1 (calculated, gas phase, atoms numbered as in the SMILES, hydrogens last, ±0.4 kJ/mol)**

conformer: shape | ΔE (kJ/mol)
1: C4-C5-C6-O7 180°; C5-C6-O8-H13 -180° | 0.00
2: C4-C5-C6-O7 -1°; C5-C6-O8-H13 180° | 4.13
3: C4-C5-C6-O7 179°; C5-C6-O8-H13 0° | 19.94